**Tautomeric equilibria, computed (gas phase, 298.15 K, from a machine-learned potential, ±0.7 kcal/mol)**

tautomer A: tautomer B | ΔH (A to B) (kcal/mol) | ΔG (A to B) (kcal/mol)
C=Cc1cccc(C(=O)COC(=C)O)c1: C=Cc1cccc(C(=O)COC(C)=O)c1 | -26.9 | -27.8
C=Cc1cccc(C(O)=COC(C)=O)c1: C=Cc1cccc(C(=O)COC(C)=O)c1 | -9.1 | -8.5
C=Cc1cccc(C(O)=COC(=C)O)c1: C=Cc1cccc(C(=O)COC(C)=O)c1 | -37.2 | -37.1